## Computed bond strengths (isolated molecules, 298.15 K, ±0.02 eV)

### CS(=O)(=O)CC(F)F

| bond | radicals formed | bond dissociation enthalpy (eV) |
| --- | --- | --- |
| C-S | C[S](=O)=O + [CH2]C(F)F | 3.090 |
| C-S | [CH3] + O=[S](=O)CC(F)F | 3.197 |
| C-C | [CH2]S(C)(=O)=O + F[CH]F | 4.153 |
| C-H | CS(=O)(=O)C[C](F)F + [H] | 4.449 |
| C-H | CS(=O)(=O)[CH]C(F)F + [H] | 4.530 |
| C-H | [CH2]S(=O)(=O)CC(F)F + [H] | 4.544 |
| C-F | CS(=O)(=O)C[CH]F + [F] | 5.132 |

### CS(=O)(=O)CC1CC1

| bond | radicals formed | bond dissociation enthalpy (eV) |
| --- | --- | --- |
| C-S | C[S](=O)=O + [CH2]C1CC1 | 3.034 |
| C-S | [CH3] + O=[S](=O)CC1CC1 | 3.110 |
| C-H | CS(=O)(=O)[CH]C1CC1 + [H] | 4.238 |
| C-C | [CH2]S(C)(=O)=O + [CH]1CC1 | 4.438 |
| C-H | [CH2]S(=O)(=O)CC1CC1 + [H] | 4.547 |
| C-H | CS(=O)(=O)C[C]1CC1 + [H] | 4.644 |
| C-H | CS(=O)(=O)CC1[CH]C1 + [H] | 4.732 |

### CS(=O)(=O)CCl

| bond | radicals formed | bond dissociation enthalpy (eV) |
| --- | --- | --- |
| C-S | C[S](=O)=O + [CH2]Cl | 2.845 |
| C-S | [CH3] + O=[S](=O)CCl | 3.196 |
| C-Cl | [CH2]S(C)(=O)=O + [Cl] | 3.573 |
| C-H | CS(=O)(=O)[CH]Cl + [H] | 4.250 |
| C-H | [CH2]S(=O)(=O)CCl + [H] | 4.548 |

### CS(=O)(=O)COC(F)(F)F

| bond | radicals formed | bond dissociation enthalpy (eV) |
| --- | --- | --- |
| C-S | C[S](=O)=O + [CH2]OC(F)(F)F | 2.835 |
| C-S | [CH3] + O=[S](=O)COC(F)(F)F | 3.145 |
| C-O | [CH2]S(C)(=O)=O + [O]C(F)(F)F | 4.084 |
| C-H | CS(=O)(=O)[CH]OC(F)(F)F + [H] | 4.304 |
| C-O | CS(=O)(=O)C[O] + F[C](F)F | 4.413 |
| C-H | [CH2]S(=O)(=O)COC(F)(F)F + [H] | 4.555 |
| C-F | CS(=O)(=O)CO[C](F)F + [F] | 5.549 |

### CS(=O)(=O)CS(C)(=O)=O

| bond | radicals formed | bond dissociation enthalpy (eV) |
| --- | --- | --- |
| C-S | C[S](=O)=O + [CH2]S(C)(=O)=O | 3.104 |
| C-S | [CH3] + CS(=O)(=O)C[S](=O)=O | 3.277 |
| C-H | CS(=O)(=O)[CH]S(C)(=O)=O + [H] | 4.514 |
| C-H | [CH2]S(=O)(=O)CS(C)(=O)=O + [H] | 4.546 |

### CS(=O)(=O)C[SiH3]

| bond | radicals formed | bond dissociation enthalpy (eV) |
| --- | --- | --- |
| C-S | C[S](=O)=O + [CH2][SiH3] | 3.057 |
| C-S | [CH3] + O=[S](=O)C[SiH3] | 3.115 |
| C-Si | [CH2]S(C)(=O)=O + [SiH3] | 3.911 |
| Si-H | CS(=O)(=O)C[SiH2] + [H] | 4.011 |
| C-H | CS(=O)(=O)[CH][SiH3] + [H] | 4.345 |
| C-H | [CH2]S(=O)(=O)C[SiH3] + [H] | 4.535 |

### CS(=O)(=O)Cc1ccc(C(F)(F)F)cc1

| bond | radicals formed | bond dissociation enthalpy (eV) |
| --- | --- | --- |
| C-S | C[S](=O)=O + [CH2]c1ccc(C(F)(F)F)cc1 | 2.601 |
| C-S | [CH3] + O=[S](=O)Cc1ccc(C(F)(F)F)cc1 | 3.145 |
| C-H | CS(=O)(=O)[CH]c1ccc(C(F)(F)F)cc1 + [H] | 4.007 |
| C-H | [CH2]S(=O)(=O)Cc1ccc(C(F)(F)F)cc1 + [H] | 4.541 |
| C-C | [CH2]S(C)(=O)=O + FC(F)(F)c1cc[c]cc1 | 4.616 |
| C-C | CS(=O)(=O)Cc1cc[c]cc1 + F[C](F)F | 4.778 |
| C-H | CS(=O)(=O)Cc1[c]cc(C(F)(F)F)cc1 + [H] | 4.917 |
| C-H | CS(=O)(=O)Cc1c[c]c(C(F)(F)F)cc1 + [H] | 4.962 |
| C-F | CS(=O)(=O)Cc1ccc([C](F)F)cc1 + [F] | 5.144 |

### CS(=O)(=O)Cc1ccc(Cl)cc1

| bond | radicals formed | bond dissociation enthalpy (eV) |
| --- | --- | --- |
| C-S | C[S](=O)=O + [CH2]c1ccc(Cl)cc1 | 2.610 |
| C-S | [CH3] + O=[S](=O)Cc1ccc(Cl)cc1 | 3.138 |
| C-H | CS(=O)(=O)[CH]c1ccc(Cl)cc1 + [H] | 3.971 |
| C-Cl | CS(=O)(=O)Cc1cc[c]cc1 + [Cl] | 4.201 |
| C-H | [CH2]S(=O)(=O)Cc1ccc(Cl)cc1 + [H] | 4.539 |
| C-C | [CH2]S(C)(=O)=O + Clc1cc[c]cc1 | 4.642 |
| C-H | CS(=O)(=O)Cc1[c]cc(Cl)cc1 + [H] | 4.959 |
| C-H | CS(=O)(=O)Cc1c[c]c(Cl)cc1 + [H] | 4.976 |